Deprotonation enthalpies, calculated (gas phase, 298.15 K, machine-learned potential, ±3 kJ/mol)

CC(C)c1nccc(C(O)F)c1S(=O)(=O)CN

ion formed	atom	deprotonation enthalpy (kJ/mol)
CC(C)c1nccc(C([O-])F)c1S(=O)(=O)CN	O	1422.6
CC(C)c1nccc(C(O)F)c1S(=O)(=O)[CH-]N	C	1482.7

CC(C)c1ncn(C(=O)C(O)C(Br)c2ccc3scnc3c2)n1

ion formed	atom	deprotonation enthalpy (kJ/mol)
CC(C)c1ncn(C(=O)C([O-])C(Br)c2ccc3scnc3c2)n1	O	1458.0

CC(C)c1ncn[nH]1

ion formed	atom	deprotonation enthalpy (kJ/mol)
CC(C)c1ncn[n-]1	N	1441.3